**Computed enthalpies of homolysis of NCc1cc(S)on1 (gas phase, 298.15 K, some bonds left out, machine-learned potential, ±0.02 eV)**

bond: radicals formed; enthalpy of homolysis (eV)
- C-S: NCc1c[c]on1 + [SH] (sulfanyl radical); 4.026
- N-H: [NH]Cc1cc(S)on1 + [H] (hydrogen atom); 4.364
- C-H: N[CH]c1cc(S)on1 + [H] (hydrogen atom); 3.616
- C-H: NCc1[c]c(S)on1 + [H] (hydrogen atom); 5.283
- S-H: NCc1cc([S])on1 + [H] (hydrogen atom); 3.393